**Calculated bonds broken and formed (isolated molecules, 298.15 K, bond dissociation enthalpies in kJ/mol, ±2 kJ/mol)**

N#CCC(NBr)C(=O)O + OO -> N#CO + O=C(O)C(CO)NBr
Broken: C-C in N#CCC(NBr)C(=O)O 499.3, O-O in OO 209.5
Formed: C-O in N#CO 491.9, C-O in O=C(O)C(CO)NBr 403.1
ΔH = 708.8 - 895.0 = -186.2 kJ/mol

N#CNC(C(=O)O)c1ccco1 + C -> CC(=O)O + N#CNCc1ccco1
Broken: C-C in N#CNC(C(=O)O)c1ccco1 298.6, C-H in C 438.0
Formed: C-C in CC(=O)O 392.3, C-H in N#CNCc1ccco1 341.6
ΔH = 736.6 - 733.9 = 2.7 kJ/mol

N#Cc1ccc(C(NBr)C(=O)O)cc1 + [H][H] -> NBr + N#Cc1ccc(CC(=O)O)cc1
Broken: N-C in N#Cc1ccc(C(NBr)C(=O)O)cc1 250.0, H-H in [H][H] 435.4
Formed: N-H in NBr 391.1, C-H in N#Cc1ccc(CC(=O)O)cc1 351.6
ΔH = 685.4 - 742.7 = -57.3 kJ/mol